**Computed proton affinities (isolated molecules, 298.15 K, ±0.02 eV)**

Cc1ccc(CCC=O)cc1

ion formed: atom, proton affinity (eV)
Cc1ccc(CCC=[OH+])cc1: O, 8.649

CC(=O)C=CCC=O

CC(=[OH+])C=CCC=O: O, 9.079

O=C(C=CC(O)Oc1ccccc1)C1CC1

OC(C=CC(=[OH+])C1CC1)Oc1ccccc1: O, 9.049

NC(=O)C1CCC1

NC(=[OH+])C1CCC1: O, 9.213